# Proton affinities, computed (gas phase, 298.15 K, machine-learned potential, ±0.7 kcal/mol)

## CC(C)(C)C(C(C#N)Cc1cnn[nH]1)n1cncn1

ion formed: atom; proton affinity (kcal/mol)
CC(C)(C)C(C(C#N)Cc1c[nH+]n[nH]1)n1cncn1: N; 223.8
CC(C)(C)C(C(C#N)Cc1cnn[nH]1)n1c[nH+]cn1: N; 219.1
CC(C)(C)C(C(C#N)Cc1cn[nH+][nH]1)n1cncn1: N; 214.7
CC(C)(C)C(C(C#N)Cc1cnn[nH]1)n1cnc[nH+]1: N; 207.6
CC(C)(C)C(C(C#[NH+])Cc1cnn[nH]1)n1cncn1: N; 189.5

## CC(C)(C)C(C(F)Cc1cncs1)[Si](C)(C)C

CC(C)(C)C(C(F)Cc1c[nH+]cs1)[Si](C)(C)C: N; 221.7

## CC(C)(C)C(C)(CC(=O)Oc1ccccc1)c1ncccn1

CC(C)(C)C(C)(CC(=O)Oc1ccccc1)c1nccc[nH+]1: N; 231.5